Bonds broken and formed (computed, isolated molecules, 298.15 K, bond dissociation enthalpies in kcal/mol, ±0.5 kcal/mol):

C=CC(CO)CC(C=C)OC + O (water) → OCO + C=CCCC(C=C)OC
Broken: C-C in C=CC(CO)CC(C=C)OC 72.2, O-H in O (water) 118.6
Formed: C-O in OCO 98.7, C-H in C=CCCC(C=C)OC 85.8
ΔH = 190.8 - 184.5 = 6.3 kcal/mol

OCc1cccc(Cl)c1 + O (water) → OCO + Clc1ccccc1 (chlorobenzene)
Broken: C-C in OCc1cccc(Cl)c1 99.2, O-H in O (water) 118.6
Formed: C-O in OCO 98.7, C-H in Clc1ccccc1 (chlorobenzene) 112.9
ΔH = 217.8 - 211.6 = 6.2 kcal/mol